## Reaction enthalpies from bond strengths, calculated (isolated molecules, 298.15 K, bond dissociation enthalpies in kcal/mol, ±0.5 kcal/mol)

CSCC(=O)N(C)CCN + F -> NCF + CSCC(=O)N(C)C: ΔH 6.4 kcal/mol
  broken: C-C in CSCC(=O)N(C)CCN 76.7, F-H in F 136.3
  formed: C-F in NCF 113.6, C-H in CSCC(=O)N(C)C 93.0

CSCC(=O)N(C)CNC(C)=O + N -> CC(N)=O + CSCC(=O)N(C)CN: ΔH 5.8 kcal/mol
  broken: C-N in CSCC(=O)N(C)CNC(C)=O 98.9, N-H in N 107.2
  formed: C-N in CC(N)=O 98.0, N-H in CSCC(=O)N(C)CN 102.3

CSCC(=O)N(C)CS + [H][H] -> C + CN(CS)C(=O)CS: ΔH -12.9 kcal/mol
  broken: C-S in CSCC(=O)N(C)CS 75.5, H-H in [H][H] 104.1
  formed: C-H in C 104.7, S-H in CN(CS)C(=O)CS 87.8

CSCC(=O)N(C)CSC + N -> CSCN + CSCN(C)C=O: ΔH 11.7 kcal/mol
  broken: C-C in CSCC(=O)N(C)CSC 78.4, N-H in N 107.2
  formed: C-N in CSCN 79.5, C-H in CSCN(C)C=O 94.4

CSCN(C)C(=O)CBr + Cl -> CN(CCl)C(=O)CBr + CS: ΔH 5.8 kcal/mol
  broken: C-S in CSCN(C)C(=O)CBr 67.2, Cl-H in Cl 103.0
  formed: C-Cl in CN(CCl)C(=O)CBr 78.3, S-H in CS 86.1